# Bond lengths and angles (computed, isolated molecules, atoms numbered as in the SMILES, hydrogens last)

## CCOc1ncccc1[C@H](C)[C@H](N)[Si](C)(C)CCOC(F)(F)F

| bond | length (Å) |
| --- | --- |
| C1-C2 | 1.508 |
| C2-O3 | 1.434 |
| O3-C4 | 1.353 |
| C4:N5 | 1.319 |
| N5:C6 | 1.343 |
| C6:C7 | 1.378 |
| C7:C8 | 1.397 |
| C8:C9 | 1.385 |
| C9-C10 | 1.508 |
| C10-C11 | 1.529 |
| C10-C12 | 1.553 |
| C12-N13 | 1.469 |
| C12-Si14 | 1.901 |
| Si14-C15 | 1.863 |
| Si14-C16 | 1.872 |
| Si14-C17 | 1.895 |
| C17-C18 | 1.511 |
| C18-O19 | 1.452 |
| O19-C20 | 1.332 |
| C20-F21 | 1.339 |
| C20-F22 | 1.322 |
| C20-F23 | 1.344 |
| C9:C4 | 1.413 |
| C1-H24 | 1.089 |
| C1-H25 | 1.088 |
| C1-H26 | 1.089 |
| C2-H27 | 1.089 |
| C2-H28 | 1.090 |
| C6-H29 | 1.082 |
| C7-H30 | 1.080 |
| C8-H31 | 1.081 |
| C10-H32 | 1.089 |
| C11-H33 | 1.089 |
| C11-H34 | 1.090 |
| C11-H35 | 1.090 |
| C12-H36 | 1.096 |
| N13-H37 | 1.012 |
| N13-H38 | 1.012 |
| C15-H39 | 1.092 |
| C15-H40 | 1.089 |
| C15-H41 | 1.090 |
| C16-H42 | 1.091 |
| C16-H43 | 1.091 |
| C16-H44 | 1.092 |
| C17-H45 | 1.094 |
| C17-H46 | 1.091 |
| C18-H47 | 1.088 |
| C18-H48 | 1.090 |

| angle | value (degrees) |
| --- | --- |
| C1-C2-O3 | 107.2 |
| C2-O3-C4 | 116.4 |
| O3-C4-N5 | 118.3 |
| O3-C4-C9 | 116.8 |
| N5-C4-C9 | 124.9 |
| C4-N5-C6 | 117.8 |
| N5-C6-C7 | 123.0 |
| C6-C7-C8 | 118.0 |
| C7-C8-C9 | 120.8 |
| C8-C9-C10 | 122.9 |
| C8-C9-C4 | 115.4 |
| C10-C9-C4 | 121.6 |
| C9-C10-C11 | 111.8 |
| C9-C10-C12 | 112.5 |

## CCOc1ncccc1N

| bond | length (Å) |
| --- | --- |
| C1-C2 | 1.507 |
| C2-O3 | 1.431 |
| O3-C4 | 1.353 |
| C4:N5 | 1.311 |
| N5:C6 | 1.348 |
| C6:C7 | 1.377 |
| C7:C8 | 1.398 |
| C8:C9 | 1.381 |
| C9-N10 | 1.390 |
| C9:C4 | 1.413 |
| C1-H11 | 1.088 |
| C1-H12 | 1.089 |
| C1-H13 | 1.088 |
| C2-H14 | 1.090 |
| C2-H15 | 1.089 |
| C6-H16 | 1.081 |
| C7-H17 | 1.080 |
| C8-H18 | 1.082 |
| N10-H19 | 1.006 |
| N10-H20 | 1.007 |

| angle | value (degrees) |
| --- | --- |
| C1-C2-O3 | 107.0 |
| C2-O3-C4 | 116.3 |
| O3-C4-N5 | 120.4 |
| O3-C4-C9 | 114.9 |
| N5-C4-C9 | 124.7 |
| C4-N5-C6 | 117.7 |
| N5-C6-C7 | 122.7 |
| C6-C7-C8 | 118.9 |
| C7-C8-C9 | 119.5 |
| C8-C9-N10 | 123.9 |
| C8-C9-C4 | 116.6 |
| N10-C9-C4 | 119.5 |

## CCOc1ncccc1S(N)(=O)=O

| bond | length (Å) |
| --- | --- |
| C1-C2 | 1.507 |
| C2-O3 | 1.439 |
| O3-C4 | 1.342 |
| C4:N5 | 1.318 |
| N5:C6 | 1.343 |
| C6:C7 | 1.382 |
| C7:C8 | 1.394 |
| C8:C9 | 1.381 |
| C9-S10 | 1.767 |
| S10-N11 | 1.630 |
| S10=O12 | 1.425 |
| S10=O13 | 1.422 |
| C9:C4 | 1.408 |
| C1-H14 | 1.089 |
| C1-H15 | 1.088 |
| C1-H16 | 1.088 |
| C2-H17 | 1.088 |
| C2-H18 | 1.089 |
| C6-H19 | 1.082 |
| C7-H20 | 1.079 |
| C8-H21 | 1.081 |
| N11-H22 | 1.010 |
| N11-H23 | 1.012 |

| angle | value (degrees) |
| --- | --- |
| C1-C2-O3 | 106.5 |
| C2-O3-C4 | 117.1 |
| O3-C4-N5 | 119.7 |
| O3-C4-C9 | 117.1 |
| N5-C4-C9 | 123.3 |
| C4-N5-C6 | 117.6 |
| N5-C6-C7 | 123.8 |
| C6-C7-C8 | 118.1 |
| C7-C8-C9 | 118.9 |
| C8-C9-S10 | 119.8 |
| C8-C9-C4 | 118.3 |
| S10-C9-C4 | 121.8 |
| C9-S10-N11 | 106.5 |
| C9-S10-O12 | 106.5 |

## CCOc1nccn1/C(=N/O[C@](C)(CS)CC(C)C)OC

| bond | length (Å) |
| --- | --- |
| C1-C2 | 1.506 |
| C2-O3 | 1.440 |
| O3-C4 | 1.328 |
| C4:N5 | 1.300 |
| N5:C6 | 1.390 |
| C6:C7 | 1.354 |
| C7:N8 | 1.396 |
| N8-C9 | 1.396 |
| C9=N10 | 1.276 |
| N10-O11 | 1.399 |
| O11-C12 | 1.451 |
| C12-C13 | 1.521 |
| C12-C14 | 1.528 |
| C14-S15 | 1.812 |
| C12-C16 | 1.530 |
| C16-C17 | 1.530 |
| C17-C18 | 1.525 |
| C17-C19 | 1.526 |
| C9-O20 | 1.338 |
| O20-C21 | 1.437 |
| N8:C4 | 1.375 |
| C1-H22 | 1.089 |
| C1-H23 | 1.089 |
| C1-H24 | 1.088 |
| C2-H25 | 1.090 |
| C2-H26 | 1.089 |
| C6-H27 | 1.075 |
| C7-H28 | 1.073 |
| C13-H29 | 1.087 |
| C13-H30 | 1.090 |
| C13-H31 | 1.088 |
| C14-H32 | 1.088 |
| C14-H33 | 1.089 |
| S15-H34 | 1.338 |
| C16-H35 | 1.091 |
| C16-H36 | 1.094 |
| C17-H37 | 1.093 |
| C18-H38 | 1.090 |
| C18-H39 | 1.089 |
| C18-H40 | 1.092 |
| C19-H41 | 1.090 |
| C19-H42 | 1.090 |
| C19-H43 | 1.092 |
| C21-H44 | 1.085 |
| C21-H45 | 1.087 |
| C21-H46 | 1.084 |

| angle | value (degrees) |
| --- | --- |
| C1-C2-O3 | 106.8 |
| C2-O3-C4 | 114.0 |
| O3-C4-N5 | 127.5 |
| O3-C4-N8 | 119.7 |
| N5-C4-N8 | 112.8 |
| C4-N5-C6 | 104.8 |
| N5-C6-C7 | 111.1 |
| C6-C7-N8 | 105.5 |
| C7-N8-C9 | 126.0 |
| C7-N8-C4 | 105.8 |
| C9-N8-C4 | 128.2 |
| N8-C9-N10 | 117.5 |
| N8-C9-O20 | 111.5 |
| N10-C9-O20 | 131.0 |

## CCOc1nccnc1CCCN

| bond | length (Å) |
| --- | --- |
| C1-C2 | 1.507 |
| C2-O3 | 1.435 |
| O3-C4 | 1.343 |
| C4:N5 | 1.314 |
| N5:C6 | 1.346 |
| C6:C7 | 1.375 |
| C7:N8 | 1.347 |
| N8:C9 | 1.323 |
| C9-C10 | 1.497 |
| C10-C11 | 1.534 |
| C11-C12 | 1.522 |
| C12-N13 | 1.462 |
| C9:C4 | 1.419 |
| C1-H14 | 1.088 |
| C1-H15 | 1.088 |
| C1-H16 | 1.089 |
| C2-H17 | 1.089 |
| C2-H18 | 1.090 |
| C6-H19 | 1.081 |
| C7-H20 | 1.080 |
| C10-H21 | 1.089 |
| C10-H22 | 1.090 |
| C11-H23 | 1.092 |
| C11-H24 | 1.091 |
| C12-H25 | 1.090 |
| C12-H26 | 1.098 |
| N13-H27 | 1.014 |
| N13-H28 | 1.011 |

| angle | value (degrees) |
| --- | --- |
| C1-C2-O3 | 106.8 |
| C2-O3-C4 | 116.6 |
| O3-C4-N5 | 120.3 |
| O3-C4-C9 | 116.4 |
| N5-C4-C9 | 123.3 |
| C4-N5-C6 | 116.0 |
| N5-C6-C7 | 121.9 |
| C6-C7-N8 | 121.6 |
| C7-N8-C9 | 117.7 |
| N8-C9-C10 | 118.9 |
| N8-C9-C4 | 119.5 |
| C10-C9-C4 | 121.5 |
| C9-C10-C11 | 112.5 |
| C10-C11-C12 | 113.1 |

## CCOc1nccnc1NC(=O)c1nc(C)sc1N(C)CS

| bond | length (Å) |
| --- | --- |
| C1-C2 | 1.511 |
| C2-O3 | 1.437 |
| O3-C4 | 1.346 |
| C4:N5 | 1.303 |
| N5:C6 | 1.353 |
| C6:C7 | 1.371 |
| C7:N8 | 1.349 |
| N8:C9 | 1.311 |
| C9-N10 | 1.384 |
| N10-C11 | 1.378 |
| C11=O12 | 1.215 |
| C11-C13 | 1.480 |
| C13:N14 | 1.381 |
| N14:C15 | 1.293 |
| C15-C16 | 1.491 |
| C15:S17 | 1.736 |
| S17:C18 | 1.746 |
| C18-N19 | 1.371 |
| N19-C20 | 1.449 |
| N19-C21 | 1.456 |
| C21-S22 | 1.805 |
| C9:C4 | 1.428 |
| C18:C13 | 1.382 |
| C1-H23 | 1.088 |
| C1-H24 | 1.087 |
| C1-H25 | 1.090 |
| C2-H26 | 1.088 |
| C2-H27 | 1.087 |
| C6-H28 | 1.080 |
| C7-H29 | 1.080 |
| N10-H30 | 1.011 |
| C16-H31 | 1.089 |
| C16-H32 | 1.086 |
| C16-H33 | 1.089 |
| C20-H34 | 1.087 |
| C20-H35 | 1.088 |
| C20-H36 | 1.098 |
| C21-H37 | 1.095 |
| C21-H38 | 1.082 |
| S22-H39 | 1.339 |

| angle | value (degrees) |
| --- | --- |
| C1-C2-O3 | 111.3 |
| C2-O3-C4 | 117.1 |
| O3-C4-N5 | 121.8 |
| O3-C4-C9 | 115.7 |
| N5-C4-C9 | 122.5 |
| C4-N5-C6 | 116.3 |
| N5-C6-C7 | 121.5 |
| C6-C7-N8 | 122.3 |
| C7-N8-C9 | 116.6 |
| N8-C9-N10 | 122.8 |
| N8-C9-C4 | 120.8 |
| N10-C9-C4 | 116.4 |
| C9-N10-C11 | 128.6 |
| N10-C11-O12 | 125.0 |